Computed bond lengths and angles of FC(F)(F)[C@@H](Cn1ccc2c1CCCN2)[C@@H]1CCC[C@H]2CC[C@@H]21 (gas phase, atoms numbered as in the SMILES, hydrogens last)

bond	length (Å)
F1-C2	1.335
C2-F3	1.342
C2-F4	1.344
C2-C5	1.518
C5-C6	1.537
C6-N7	1.446
N7:C8	1.368
C8:C9	1.377
C9:C10	1.418
C10:C11	1.376
C11-C12	1.492
C12-C13	1.534
C13-C14	1.524
C14-N15	1.460
C5-C16	1.544
C16-C17	1.550
C17-C18	1.539
C18-C19	1.536
C19-C20	1.507
C20-C21	1.543
C21-C22	1.555
C22-C23	1.545
C11:N7	1.382
C23-C16	1.524
N15-C10	1.407
C23-C20	1.529

angle	value (degrees)
F1-C2-F3	106.8
F1-C2-F4	106.7
F1-C2-C5	113.3
F3-C2-F4	106.8
F3-C2-C5	111.5
F4-C2-C5	111.4
C2-C5-C6	106.6
C2-C5-C16	109.4
C6-C5-C16	117.0
C5-C6-N7	113.0
C6-N7-C8	125.4
C6-N7-C11	125.6
C8-N7-C11	108.8
N7-C8-C9	108.9